Calculated reaction thermochemistry (gas phase, 298.15 K, machine-learned potential, ±0.6 kcal/mol):

{"reaction": "COCCC(=O)C=CBr + hydrogen chloride (Cl) → COCCC(=O)C=CCl + hydrogen bromide (Br)", "type": "exchange of bromine for chlorine", "heat_of_reaction_kcal_per_mol": 1.1, "gibbs_energy_of_reaction_kcal_per_mol": 1.0}
{"reaction": "COCCC(=O)C=CBr + hydrogen chloride (Cl) → COCCC(=O)CC(Cl)Br", "type": "addition of hydrogen chloride to the C=C bond", "heat_of_reaction_kcal_per_mol": -12.7, "gibbs_energy_of_reaction_kcal_per_mol": -1.6}
{"reaction": "COC1CCC(=O)C(NC(C)=O)C1 + methanol (CO) → COC1CCC(O)(OC)C(NC(C)=O)C1", "type": "addition of methanol to the carbonyl group", "heat_of_reaction_kcal_per_mol": -10.1, "gibbs_energy_of_reaction_kcal_per_mol": 3.3}
{"reaction": "COC1CCC(=O)C(NC(C)=O)C1 + chlorine (ClCl) → COC1CC(Cl)C(=O)C(NC(C)=O)C1 + hydrogen chloride (Cl)", "type": "chlorination of a saturated carbon", "heat_of_reaction_kcal_per_mol": -25.0, "gibbs_energy_of_reaction_kcal_per_mol": -25.1}
{"reaction": "O=C1CC(S)CN1CO + chlorine (ClCl) → O=C1CC(S)(Cl)CN1CO + hydrogen chloride (Cl)", "type": "chlorination of a saturated carbon", "heat_of_reaction_kcal_per_mol": -27.9, "gibbs_energy_of_reaction_kcal_per_mol": -27.2}
{"reaction": "O=C1CC(S)CN1CO → O=CN1CC(S)CC1=O + hydrogen ([H][H])", "type": "loss of hydrogen from the alcohol", "heat_of_reaction_kcal_per_mol": 9.4, "gibbs_energy_of_reaction_kcal_per_mol": 1.0}